Enthalpies of isomers of C7H10BrF3O2 (calculated, isolated molecules, 298.15 K, ±0.2 kcal/mol)

| isomer | ΔH relative to the lowest isomer listed (kcal/mol) |
| --- | --- |
| CO[C@H]1COC[C@@H](Br)[C@H]1C(F)(F)F | 4.7 |
| CO[C@H]1COC[C@@H](Br)[C@@H]1C(F)(F)F | 1.1 |
| CO[C@H]1COC[C@H](Br)[C@@H]1C(F)(F)F | 1.0 |
| CO[C@H]1COC[C@H](Br)[C@H]1C(F)(F)F | 0.0 |